Computed bond dissociation enthalpies (gas phase, 298.15 K, from a machine-learned potential, ±2 kJ/mol)

CN(C)c1ccc2nc(Br)[nH]c2c1:

bond: radicals formed; bond dissociation enthalpy (kJ/mol)
C-N: [CH3] (methyl radical) + C[N]c1ccc2nc(Br)[nH]c2c1; 285
C-N: C[N]C + Brc1nc2cc[c]cc2[nH]1; 394
C-Br: CN(C)c1ccc2n[c][nH]c2c1 + [Br] (bromine atom); 350
C-H: [CH2]N(C)c1ccc2nc(Br)[nH]c2c1 + [H] (hydrogen atom); 376
C-H: CN(C)c1[c]cc2nc(Br)[nH]c2c1 + [H] (hydrogen atom); 466
C-H: CN(C)c1c[c]c2nc(Br)[nH]c2c1 + [H] (hydrogen atom); 479
N-H: CN(C)c1ccc2c(c1)[N]C(Br)=N2 + [H] (hydrogen atom); 364
C-H: CN(C)c1[c]c2[nH]c(Br)nc2cc1 + [H] (hydrogen atom); 472

O=C(O)C1CCCC1Cc1ccccc1:

C-O: O=[C]C1CCCC1Cc1ccccc1 + [OH] (hydroxyl radical); 457
C-C: O=[C]O + [CH]1CCCC1Cc1ccccc1; 380
C-C: O=C(O)C1[CH]CCC1 + [CH2]c1ccccc1 (benzyl radical); 317
C-C: [CH2]C1CCCC1C(=O)O + [c]1ccccc1 (phenyl radical); 434
O-H: [O]C(=O)C1CCCC1Cc1ccccc1 + [H] (hydrogen atom); 456
C-H: O=C(O)[C]1CCCC1Cc1ccccc1 + [H] (hydrogen atom); 372
C-H: O=C(O)C1[CH]CCC1Cc1ccccc1 + [H] (hydrogen atom); 406
C-H: O=C(O)C1C[CH]CC1Cc1ccccc1 + [H] (hydrogen atom); 409
C-H: O=C(O)C1CC[CH]C1Cc1ccccc1 + [H] (hydrogen atom); 408
C-H: O=C(O)C1CCC[C]1Cc1ccccc1 + [H] (hydrogen atom); 399
C-H: O=C(O)C1CCCC1[CH]c1ccccc1 + [H] (hydrogen atom); 369
C-H: O=C(O)C1CCCC1Cc1[c]cccc1 + [H] (hydrogen atom); 471
C-H: O=C(O)C1CCCC1Cc1c[c]ccc1 + [H] (hydrogen atom); 471
C-H: O=C(O)C1CCCC1Cc1cc[c]cc1 + [H] (hydrogen atom); 472

CSC1CCN(C)CC1:

C-S: [CH3] (methyl radical) + CN1CCC([S])CC1; 308
C-S: C[S] + CN1CC[CH]CC1; 305
C-N: CSC1CC[N]CC1 + [CH3] (methyl radical); 339
C-H: [CH2]SC1CCN(C)CC1 + [H] (hydrogen atom); 390
C-H: CS[C]1CCN(C)CC1 + [H] (hydrogen atom); 388
C-H: CSC1[CH]CN(C)CC1 + [H] (hydrogen atom); 421
C-H: CSC1C[CH]N(C)CC1 + [H] (hydrogen atom); 385
C-H: [CH2]N1CCC(SC)CC1 + [H] (hydrogen atom); 388

OCC1Nc2c[nH]cc21:

C-O: [OH] (hydroxyl radical) + [CH2]C1Nc2c[nH]cc21; 400
C-C: [CH2]O + [CH]1Nc2c[nH]cc21; 353
O-H: [O]CC1Nc2c[nH]cc21 + [H] (hydrogen atom); 447
C-H: O[CH]C1Nc2c[nH]cc21 + [H] (hydrogen atom); 391
C-H: OC[C]1Nc2c[nH]cc21 + [H] (hydrogen atom); 396
N-H: OCC1[N]c2c[nH]cc21 + [H] (hydrogen atom); 359
C-H: OCC1Nc2[c][nH]cc21 + [H] (hydrogen atom); 498
N-H: OCC1NC2=C[N]C=C21 + [H] (hydrogen atom); 376
C-H: OCC1Nc2c[nH][c]c21 + [H] (hydrogen atom); 494